## Computed bonds broken and formed (isolated molecules, 298.15 K, bond dissociation enthalpies in kcal/mol, from a machine-learned potential, ±0.6 kcal/mol)

CC(=O)OCCCCOC(C)=O + methane, C -> CCCOC(C)=O + ethyl acetate, CCOC(C)=O: ΔH 2.6 kcal/mol
  broken: C-C in CC(=O)OCCCCOC(C)=O 91.6, C-H in methane, C 104.7
  formed: C-C in CCCOC(C)=O 90.8, C-H in ethyl acetate, CCOC(C)=O 102.9